Calculated enthalpies of isomers of C6H8F3NO3 (gas phase, 298.15 K, ±0.2 kcal/mol)

| isomer | ΔH relative to the lowest isomer listed (kcal/mol) |
| --- | --- |
| O=C(COC(F)(F)F)/N=C\CCO | 0.2 |
| O=C(COC(F)(F)F)/N=C/CCO | 0.0 |